**Deprotonation enthalpies (computed, isolated molecules, 298.15 K, ±0.5 kcal/mol)**

C#CCS(=O)(=O)NCC(C)C

ion formed	atom	deprotonation enthalpy (kcal/mol)
C#CCS(=O)(=O)[N-]CC(C)C	N	342.5
C#C[CH-]S(=O)(=O)NCC(C)C	C	349.7
[C-]#CCS(=O)(=O)NCC(C)C	C	359.9

CC(=O)CC(=NO)OC(C)=O

ion formed	atom	deprotonation enthalpy (kcal/mol)
CC(=O)[CH-]C(=NO)OC(C)=O	C	341.8
CC(=O)CC(=N[O-])OC(C)=O	O	348.1
[CH2-]C(=O)OC(CC(C)=O)=NO	C	356.5